**Calculated reaction thermochemistry (gas phase, 298.15 K, from a machine-learned potential, ±4 kJ/mol)**

reaction: ΔH (kJ/mol)
- NS(=O)(=O)c1cnnnc1C(=O)Nc1nccs1 + nitric acid (O[N+](=O)[O-]) = NS(=O)(=O)c1c(C(=O)Nc2nccs2)nnnc1[N+](=O)[O-] + water (O): -70
- NS(=O)(=O)c1cnnnc1C(=O)Nc1nccs1 + water (O) = NS(=O)(=O)c1cnnnc1C(=O)O + Nc1nccs1: 30
- NS(=O)(=O)c1cnnnc1C(=O)Nc1nccs1 + nitric acid (O[N+](=O)[O-]) = NS(=O)(=O)c1cnnnc1C(=O)Nc1nc([N+](=O)[O-])cs1 + water (O): -107
- NS(=O)(=O)c1cnnnc1C(=O)Nc1nccs1 + methane (C) = Cc1nnncc1S(N)(=O)=O + O=CNc1nccs1: 26